**Geometry and vibrations, calculated (isolated molecules, Å, at the energy minimum)**

**C#C[C@@H]1SCC[C@@H]1Oc1cccnc1, C11H11NOS**

25
C#C[C@@H]1SCC[C@@H]1Oc1cccnc1 C11H11NOS
C -2.38 -2.00 0.69
C -1.76 -1.42 -0.17
C -1.01 -0.72 -1.21
S -1.00 -1.61 -2.80
C 0.66 -2.34 -2.55
C 1.08 -1.97 -1.13
C 0.49 -0.60 -0.86
O 0.74 -0.27 0.49
C 0.44 0.99 0.91
C 0.53 1.21 2.28
C 0.26 2.48 2.76
C -0.09 3.48 1.86
N -0.19 3.28 0.55
C 0.07 2.05 0.09
H -2.93 -2.51 1.44
H -1.46 0.26 -1.38
H 0.60 -3.42 -2.69
H 1.34 -1.92 -3.29
H 0.67 -2.67 -0.41
H 2.17 -1.96 -1.03
H 0.94 0.14 -1.53
H 0.81 0.40 2.93
H 0.32 2.70 3.82
H -0.31 4.48 2.21
H -0.01 1.93 -0.98

Vibrational wavenumbers, cm⁻¹: 28, 50, 71, 99, 130, 182, 204, 235, 293, 326, 377, 418, 436, 498, 517, 566, 602, 630, 645, 656, 662, 705, 719, 772, 817, 834, 860, 876, 910, 948, 970, 995, 1011, 1033, 1048, 1058, 1098, 1119, 1128, 1145, 1208, 1218, 1220, 1263, 1292, 1296, 1320, 1327, 1362, 1369, 1406, 1461, 1494, 1510, 1520, 1622, 1638, 2172, 3038, 3068, 3077, 3099, 3122, 3139, 3180, 3189, 3200, 3214, 3464
Zero-point energy: 515 kJ/mol
Entropy at 298.15 K (vibrations below 60 cm^-1 counted as 60): 467.3 J/(mol K)
Rotational constants (GHz): 1.312, 0.357, 0.347

**C#C[C@@H]1SCC[C@H]1Oc1cccnc1, C11H11NOS**

25
C#C[C@@H]1SCC[C@H]1Oc1cccnc1 C11H11NOS
C 3.58 1.28 0.11
C 2.38 1.33 0.01
C 0.92 1.36 -0.08
S 0.23 3.02 0.27
C -0.64 2.48 1.78
C 0.06 1.20 2.21
C 0.29 0.40 0.95
O -0.98 -0.05 0.51
C -1.01 -0.99 -0.48
C 0.09 -1.56 -1.09
C -0.14 -2.52 -2.07
C -1.44 -2.87 -2.39
N -2.51 -2.33 -1.80
C -2.29 -1.41 -0.87
H 4.64 1.25 0.19
H 0.62 1.07 -1.08
H -0.56 3.27 2.52
H -1.69 2.30 1.55
H 1.03 1.43 2.65
H -0.54 0.63 2.93
H 0.95 -0.46 1.13
H 1.10 -1.27 -0.84
H 0.69 -2.99 -2.58
H -1.64 -3.62 -3.15
H -3.15 -0.97 -0.39

Vibrational wavenumbers, cm⁻¹: 33, 46, 72, 114, 146, 161, 210, 238, 300, 355, 397, 423, 450, 496, 520, 558, 595, 623, 648, 658, 677, 708, 721, 756, 808, 841, 884, 921, 933, 946, 986, 990, 991, 1014, 1032, 1058, 1076, 1093, 1146, 1161, 1181, 1210, 1228, 1254, 1294, 1305, 1311, 1339, 1358, 1367, 1392, 1466, 1476, 1496, 1509, 1624, 1634, 2170, 3057, 3068, 3081, 3088, 3121, 3141, 3177, 3185, 3200, 3213, 3463
Zero-point energy: 516 kJ/mol
Entropy at 298.15 K (vibrations below 60 cm^-1 counted as 60): 464.9 J/(mol K)
Rotational constants (GHz): 1.156, 0.391, 0.331

**C#C[C@@H]1SCC[C@@H]2[C@@H](CC(=O)c3ccc[nH]3)CCC[C@@H]21, C17H21NOS**

41
C#C[C@@H]1SCC[C@@H]2[C@@H](CC(=O)c3ccc[nH]3)CCC[C@@H]21 C17H21NOS
C 2.54 -1.39 0.34
C 2.17 -1.20 -0.80
C 1.77 -0.99 -2.19
S 2.76 0.35 -2.95
C 1.55 1.71 -2.86
C 0.69 1.62 -1.61
C -0.30 0.44 -1.65
C -0.77 0.07 -0.23
C -1.47 1.26 0.44
C -1.84 0.95 1.87
O -3.00 0.75 2.21
C -0.77 0.87 2.85
C 0.60 1.08 2.79
C 1.12 0.86 4.09
C 0.05 0.52 4.90
N -1.07 0.53 4.14
C -1.67 -1.16 -0.24
C -0.98 -2.35 -0.88
C -0.59 -2.01 -2.31
C 0.27 -0.75 -2.45
H 2.85 -1.54 1.34
H 2.06 -1.88 -2.75
H 0.93 1.72 -3.76
H 2.15 2.62 -2.86
H 0.15 2.56 -1.49
H 1.35 1.51 -0.75
H -1.19 0.77 -2.20
H 0.12 -0.18 0.35
H -0.81 2.13 0.44
H -2.38 1.51 -0.09
H 1.16 1.35 1.91
H 2.15 0.93 4.40
H 0.02 0.28 5.94
H -2.01 0.34 4.44
H -1.98 -1.40 0.78
H -2.59 -0.92 -0.79
H -0.09 -2.61 -0.30
H -1.63 -3.22 -0.88
H -0.07 -2.84 -2.79
H -1.51 -1.84 -2.88
H 0.24 -0.47 -3.50

Vibrational wavenumbers, cm⁻¹: 21, 30, 60, 76, 84, 119, 132, 140, 169, 183, 190, 207, 235, 269, 310, 329, 349, 372, 386, 416, 460, 470, 483, 503, 521, 551, 585, 621, 640, 646, 648, 663, 686, 708, 753, 755, 758, 792, 831, 842, 845, 868, 894, 896, 908, 930, 944, 953, 969, 997, 1027, 1042, 1054, 1061, 1079, 1087, 1094, 1106, 1112, 1127, 1135, 1157, 1168, 1188, 1208, 1224, 1245, 1262, 1264, 1286, 1296, 1300, 1330, 1332, 1345, 1355, 1364, 1365, 1380, 1382, 1390, 1403, 1407, 1409, 1451, 1470, 1482, 1485, 1486, 1489, 1492, 1494, 1504, 1589, 1704, 2161, 2985, 3007, 3013, 3026, 3033, 3043, 3046, 3048, 3056, 3064, 3069, 3078, 3082, 3092, 3107, 3108, 3244, 3257, 3275, 3456, 3653
Zero-point energy: 914 kJ/mol
Entropy at 298.15 K (vibrations below 60 cm^-1 counted as 60): 574.6 J/(mol K)
Rotational constants (GHz): 0.526, 0.206, 0.187

**C#C[C@@H]1SCC[C@H]2[C@@H](CC(=O)c3ccc[nH]3)CCC[C@H]21, C17H21NOS**

41
C#C[C@@H]1SCC[C@H]2[C@@H](CC(=O)c3ccc[nH]3)CCC[C@H]21 C17H21NOS
C -2.21 3.13 0.76
C -1.00 3.09 0.76
C 0.46 2.97 0.75
S 1.16 3.74 -0.74
C 0.54 2.53 -1.93
C 1.01 1.11 -1.60
C 0.48 0.62 -0.25
C 0.87 -0.83 0.07
C 0.46 -1.83 -1.03
C -1.00 -1.70 -1.39
O -1.37 -1.14 -2.41
C -1.98 -2.23 -0.46
C -1.88 -2.96 0.72
C -3.19 -3.20 1.18
C -4.06 -2.61 0.27
N -3.31 -2.04 -0.71
C 2.37 -0.96 0.36
C 2.79 -0.04 1.50
C 2.40 1.40 1.22
C 0.90 1.51 0.93
H -3.27 3.19 0.76
H 0.86 3.57 1.57
H -0.55 2.58 -1.94
H 0.91 2.85 -2.90
H 0.64 0.45 -2.39
H 2.10 1.09 -1.63
H -0.61 0.67 -0.31
H 0.33 -1.10 0.98
H 0.66 -2.84 -0.67
H 1.04 -1.66 -1.94
H -0.96 -3.27 1.19
H -3.48 -3.73 2.07
H -5.13 -2.57 0.26
H -3.64 -1.55 -1.52
H 2.94 -0.72 -0.54
H 2.60 -2.00 0.61
H 2.29 -0.37 2.43
H 3.86 -0.12 1.68
H 2.97 1.79 0.38
H 2.64 2.04 2.08
H 0.37 1.14 1.81

Vibrational wavenumbers, cm⁻¹: 17, 41, 56, 73, 100, 118, 122, 163, 164, 174, 192, 230, 262, 282, 298, 308, 331, 386, 396, 420, 436, 479, 494, 519, 548, 583, 590, 621, 636, 642, 646, 658, 668, 684, 733, 750, 753, 783, 834, 839, 873, 892, 896, 897, 910, 940, 955, 958, 986, 995, 1000, 1028, 1052, 1056, 1065, 1077, 1095, 1112, 1114, 1125, 1140, 1153, 1164, 1192, 1205, 1227, 1238, 1255, 1279, 1284, 1287, 1298, 1321, 1326, 1339, 1346, 1350, 1364, 1377, 1383, 1387, 1397, 1409, 1422, 1452, 1471, 1471, 1482, 1486, 1489, 1495, 1500, 1511, 1591, 1699, 2164, 2995, 3004, 3016, 3018, 3024, 3033, 3043, 3046, 3049, 3055, 3067, 3075, 3087, 3094, 3110, 3111, 3247, 3259, 3276, 3463, 3656
Zero-point energy: 914 kJ/mol
Entropy at 298.15 K (vibrations below 60 cm^-1 counted as 60): 572.0 J/(mol K)
Rotational constants (GHz): 0.487, 0.213, 0.190

**C#C[C@@H]1SCCC[C@@H]1N, C7H11NS**

20
C#C[C@@H]1SCCC[C@@H]1N C7H11NS
C 0.62 -1.85 2.09
C 0.13 -0.81 1.71
C -0.42 0.44 1.20
S -2.12 0.23 0.59
C -1.72 -0.78 -0.85
C -0.73 -0.09 -1.78
C 0.61 0.19 -1.11
C 0.50 1.07 0.13
N 1.84 1.36 0.62
H 1.03 -2.76 2.44
H -0.51 1.15 2.03
H -2.67 -0.97 -1.35
H -1.32 -1.74 -0.51
H -0.56 -0.72 -2.66
H -1.17 0.85 -2.13
H 1.29 0.68 -1.80
H 1.08 -0.76 -0.82
H 0.03 2.02 -0.15
H 2.28 0.50 0.93
H 1.81 1.98 1.42

Vibrational wavenumbers, cm⁻¹: 95, 136, 162, 216, 268, 305, 317, 357, 365, 415, 476, 522, 631, 645, 650, 690, 759, 820, 855, 880, 917, 938, 975, 1038, 1075, 1090, 1122, 1147, 1177, 1241, 1252, 1266, 1312, 1327, 1360, 1373, 1393, 1428, 1470, 1486, 1497, 1662, 2162, 3025, 3032, 3046, 3053, 3061, 3079, 3096, 3110, 3459, 3485, 3572
Zero-point energy: 444 kJ/mol
Entropy at 298.15 K (vibrations below 60 cm^-1 counted as 60): 389.1 J/(mol K)
Rotational constants (GHz): 1.680, 1.357, 1.056

**C#C[C@@H]1SCCC[C@@H]2N[C@]2(C(F)(F)F)[C@@H]1C(F)F, C11H12F5NS**

30
C#C[C@@H]1SCCC[C@@H]2N[C@]2(C(F)(F)F)[C@@H]1C(F)F C11H12F5NS
C -1.40 2.38 -2.97
C -0.91 1.57 -2.23
C -0.33 0.61 -1.29
S -0.17 -1.01 -2.13
C 1.58 -1.41 -1.86
C 2.10 -1.25 -0.44
C 1.12 -1.74 0.65
C 0.74 -0.63 1.58
N -0.57 -0.67 2.22
C -0.28 0.42 1.29
C 0.01 1.77 1.91
F 0.72 1.68 3.04
F -1.11 2.43 2.22
F 0.71 2.54 1.07
C -1.13 0.57 0.03
C -2.28 -0.42 0.03
F -3.15 -0.09 1.01
F -2.96 -0.31 -1.15
H -1.83 3.09 -3.64
H 0.69 0.94 -1.06
H 1.63 -2.46 -2.17
H 2.20 -0.84 -2.56
H 2.33 -0.19 -0.26
H 3.05 -1.77 -0.37
H 0.23 -2.15 0.19
H 1.58 -2.53 1.24
H 1.56 -0.28 2.20
H -0.53 -0.35 3.18
H -1.63 1.54 0.11
H -1.99 -1.46 0.16

Vibrational wavenumbers, cm⁻¹: 47, 55, 68, 98, 106, 115, 131, 157, 174, 188, 197, 233, 276, 293, 305, 333, 366, 397, 415, 446, 450, 479, 487, 503, 555, 576, 603, 637, 650, 660, 680, 705, 741, 785, 815, 855, 888, 918, 970, 994, 1018, 1032, 1046, 1051, 1084, 1115, 1120, 1134, 1158, 1167, 1190, 1192, 1210, 1223, 1229, 1256, 1288, 1291, 1314, 1325, 1327, 1343, 1365, 1371, 1395, 1404, 1451, 1478, 1490, 1504, 1511, 2177, 3037, 3049, 3060, 3070, 3080, 3086, 3104, 3110, 3143, 3155, 3464, 3524
Zero-point energy: 583 kJ/mol
Entropy at 298.15 K (vibrations below 60 cm^-1 counted as 60): 549.4 J/(mol K)
Rotational constants (GHz): 0.471, 0.355, 0.302